Distorted molecules, calculated positions (Å), displacements from the relaxed shape (Å), forces (eV/Å, ±0.009) and work on the way back, half of force times distance (eV). Atoms in the order of the SMILES, hydrogens last

# O=C(CC(F)(F)F)[C@@H](O)F

atom x y z dx dy dz Fx Fy Fz work
O1 -0.92 0.57 -1.67 0.01 -0.06 -0.01 0.65 0.02 0.17 0.00
C2 -0.13 0.35 -0.76 0.07 -0.01 -0.03 -4.86 1.44 0.71 0.19
C3 -0.56 0.79 0.68 -0.02 0.04 -0.01 0.18 -1.76 -0.40 0.04
C4 -0.88 -0.42 1.60 -0.02 0.02 0.04 0.06 -1.48 -4.69 0.11
F5 -1.85 -1.29 0.97 -0.03 -0.09 -0.06 1.31 2.08 1.60 0.16
F6 0.19 -1.22 1.66 -0.02 0.01 -0.08 0.13 0.01 0.75 0.03
F7 -1.25 -0.05 2.76 0.02 -0.01 -0.01 -0.87 0.03 1.71 0.02
C8 1.10 -0.30 -1.07 -0.06 0.00 -0.05 4.22 -1.78 3.10 0.20
O9 1.32 -0.61 -2.32 0.04 0.02 0.00 -1.94 0.49 -2.76 0.03
F10 2.08 0.66 -0.68 0.00 -0.02 -0.04 -0.11 0.25 0.34 0.01
H11 0.32 1.24 1.11 0.02 -0.04 -0.03 0.38 0.58 0.58 0.02
H12 -1.43 1.43 0.70 -0.01 0.04 0.03 0.21 0.11 -0.46 0.01
H13 1.34 -1.18 -0.37 -0.02 -0.01 0.02 -0.59 1.02 -1.06 0.01
H14 0.62 -0.07 -2.82 -0.02 0.02 0.00 1.24 -1.02 0.41 0.02

Sum of the work: 0.84 eV. Energy above the relaxed shape: 0.86 eV

# FC/C=C/C=C\C=C/[SiH3]

atom x y z dx dy dz Fx Fy Fz work
F1 -0.01 -3.87 -1.00 0.15 0.07 0.01 -0.90 -1.56 0.81 0.12
C2 1.39 -3.89 -0.86 0.18 -0.10 0.07 -5.48 8.55 -1.57 0.98
C3 1.58 -2.27 -0.62 0.00 0.13 -0.05 6.08 -10.85 -0.99 0.68
C4 0.74 -1.40 -0.42 0.04 0.02 -0.07 -9.30 3.95 1.02 0.18
C5 1.15 -0.16 0.02 0.05 -0.09 0.03 -1.71 8.11 0.87 0.39
C6 0.52 1.13 0.18 0.24 0.15 -0.06 -6.88 -9.80 -1.86 1.50
C7 -1.16 1.00 0.12 0.01 0.06 -0.08 3.12 -2.15 -0.43 0.03
C8 -2.00 1.97 0.46 -0.03 -0.02 0.00 1.58 2.11 1.62 0.04
Si9 -1.49 3.77 1.21 -0.05 0.06 0.28 -5.74 -3.85 -26.46 3.68
H10 1.59 -4.06 -1.81 -0.04 0.01 0.09 2.40 -1.34 -3.78 0.22
H11 1.71 -4.46 -0.14 0.13 0.04 0.05 1.75 -3.16 3.92 -0.15
H12 2.59 -2.27 -0.38 -0.06 -0.07 0.11 1.98 1.58 0.25 0.10
H13 -0.43 -1.60 -0.48 -0.08 0.04 -0.04 2.79 0.19 -0.14 0.11
H14 2.12 0.15 0.04 -0.05 0.05 -0.02 3.51 -0.79 0.10 0.11
H15 0.72 2.06 0.44 -0.02 0.13 -0.05 2.42 4.24 1.24 -0.22
H16 -1.57 -0.09 -0.18 0.06 -0.08 -0.11 0.89 2.81 0.47 0.11
H17 -3.01 1.76 0.36 0.03 -0.05 -0.04 -2.14 -0.36 -0.05 0.02
H18 -2.39 4.76 0.44 0.13 0.11 -0.14 0.08 -0.51 1.32 0.12
H19 -1.23 3.90 2.21 -0.05 0.08 -0.17 5.46 2.78 22.54 1.94
H20 -0.37 4.00 0.19 -0.16 -0.12 -0.03 0.08 0.06 1.11 0.03

Sum of the work: 10.00 eV. Energy above the relaxed shape: 8.88 eV

# C[Si](C)(C)CC(=O)SCc1cccs1

atom x y z dx dy dz Fx Fy Fz work
C1 1.40 -0.25 -1.04 -0.03 0.12 -0.11 -1.24 -5.43 1.24 0.38
Si2 1.35 1.41 -0.49 0.07 -0.02 0.00 -3.34 1.60 -2.95 0.13
C3 2.45 2.45 -1.44 -0.06 0.00 0.01 4.79 -0.53 -0.47 0.15
C4 1.49 1.64 1.19 -0.01 -0.03 -0.15 0.61 -0.89 6.84 0.50
C5 -0.54 2.16 -1.05 -0.08 0.10 -0.08 1.95 -3.09 5.98 0.47
C6 -1.42 1.20 -0.38 0.08 0.02 -0.02 -4.34 0.35 4.24 0.21
O7 -1.98 1.20 0.87 -0.17 0.00 0.07 3.84 0.44 -5.46 0.52
S8 -2.18 0.11 -1.54 0.01 0.09 -0.02 0.48 -0.68 0.23 0.03
C9 -2.90 -1.05 -0.31 0.08 0.05 0.02 -3.63 0.05 -3.84 0.18
C10 -1.96 -1.89 0.30 0.04 0.12 -0.03 2.73 -3.90 3.16 0.23
C11 -1.48 -1.90 1.63 -0.08 -0.06 0.08 2.84 -1.70 -4.04 0.22
C12 -0.29 -2.88 1.75 0.16 -0.02 -0.09 -3.34 -0.86 -0.01 0.26
C13 -0.23 -3.94 0.74 0.13 -0.15 -0.10 -9.69 17.22 0.56 1.95
S14 -1.40 -3.34 -0.51 0.01 0.08 -0.05 1.12 -1.11 -0.03 0.04
H15 1.11 -0.56 -2.06 -0.12 -0.02 -0.07 0.89 0.54 0.30 0.07
H16 2.36 -0.67 -0.65 -0.08 0.05 0.07 -0.12 0.20 -1.09 0.03
H17 0.71 -1.06 -0.45 -0.03 -0.07 -0.09 1.05 2.32 -0.89 0.06
H18 3.68 2.17 -1.18 0.15 0.01 0.02 -3.40 0.84 -0.46 0.26
H19 2.33 3.50 -1.26 -0.07 -0.02 -0.03 0.03 0.57 0.12 0.01
H20 2.43 2.26 -2.51 0.05 -0.06 0.02 -0.26 0.06 -0.02 0.01
H21 1.22 2.64 1.58 -0.19 -0.08 -0.04 0.88 0.04 -0.58 0.07
H22 2.59 1.30 1.59 0.10 -0.03 -0.07 -2.65 1.00 -0.77 0.12
H23 0.69 1.11 1.88 -0.06 0.00 -0.02 1.67 0.25 -1.72 0.03
H24 -0.67 3.06 -0.58 -0.10 -0.01 -0.02 -0.07 2.51 0.60 0.02
H25 -0.60 2.06 -2.02 -0.06 -0.03 0.03 -0.34 -0.01 -4.91 0.06
H26 -3.78 -1.62 -0.98 -0.05 0.03 -0.09 2.19 1.44 1.97 0.12
H27 -3.29 -0.36 0.40 0.19 0.12 -0.01 -0.85 0.34 0.64 0.06
H28 -1.68 -0.99 2.13 -0.06 0.01 -0.06 0.07 0.70 1.38 0.04
H29 0.04 -2.97 2.79 -0.08 -0.06 0.04 0.67 -0.26 -0.66 0.03
H30 0.24 -4.66 0.84 -0.03 0.00 0.04 7.48 -12.00 0.64 0.10

Sum of the work: 6.36 eV. Energy above the relaxed shape: 6.45 eV

# CS/N=C\C=C\CCO

atom x y z dx dy dz Fx Fy Fz work
C1 3.74 -1.80 -1.83 0.03 0.21 -0.03 -1.61 -6.19 1.61 0.70
S2 2.61 -1.07 -0.75 0.00 0.00 0.00 -0.74 1.27 0.84 0.00
N3 1.16 -1.68 -1.36 0.00 0.00 0.00 0.28 -0.11 -0.19 0.00
C4 0.04 -1.29 -0.86 0.00 0.00 0.00 0.03 0.00 0.05 0.00
C5 -0.16 -0.33 0.22 0.00 0.00 0.00 0.08 0.00 0.02 0.00
C6 -1.39 -0.02 0.66 0.00 0.00 0.00 -0.05 0.01 0.03 0.00
C7 -1.67 0.96 1.75 0.00 0.00 0.00 -0.01 -0.02 0.00 0.00
C8 -2.31 2.23 1.18 0.00 0.00 0.00 -0.01 0.00 0.01 0.00
O9 -1.43 2.93 0.33 0.00 0.00 0.00 0.00 0.00 0.00 0.00
H10 3.54 -1.77 -2.84 0.00 0.00 0.00 -0.20 0.90 -2.08 0.00
H11 4.72 -1.72 -1.52 0.00 0.00 0.00 1.75 0.90 0.39 0.00
H12 3.58 -3.08 -1.62 0.00 0.00 0.00 0.46 3.24 -0.62 0.00
H13 -0.85 -1.72 -1.31 0.00 0.00 0.00 0.02 0.00 0.00 0.00
H14 0.71 0.12 0.68 0.00 0.00 0.00 -0.03 -0.01 -0.02 0.00
H15 -2.25 -0.49 0.18 0.00 0.00 0.00 0.00 0.00 0.00 0.00
H16 -0.75 1.23 2.27 0.00 0.00 0.00 0.00 0.00 0.00 0.00
H17 -2.36 0.52 2.48 0.00 0.00 0.00 0.01 0.02 -0.02 0.00
H18 -3.24 1.98 0.67 0.00 0.00 0.00 0.00 0.00 -0.01 0.00
H19 -2.55 2.92 1.99 0.00 0.00 0.00 0.00 -0.01 -0.01 0.00
H20 -1.11 2.32 -0.34 0.00 0.00 0.00 0.01 0.00 -0.01 0.00

Sum of the work: 0.70 eV. Energy above the relaxed shape: 0.86 eV

# C[S@@](=O)[C@H]1C[C@@H]1/C=C\C=O

atom x y z dx dy dz Fx Fy Fz work
C1 2.69 -1.63 -0.60 0.07 0.01 0.03 -6.23 -1.11 -4.01 0.28
S2 2.36 -0.03 -1.16 -0.03 -0.11 -0.06 3.05 2.99 2.66 0.29
O3 1.73 0.04 -2.44 0.00 -0.03 -0.01 -1.56 -0.91 -2.86 -0.03
C4 1.14 0.46 -0.03 0.04 0.02 -0.11 -3.97 -0.70 3.16 0.26
C5 0.05 1.49 -0.39 -0.03 0.04 -0.06 2.30 -4.78 -4.46 0.00
C6 -0.39 -0.19 -0.28 -0.09 -0.19 -0.02 5.33 6.74 -3.13 0.85
C7 -1.21 -0.51 0.76 -0.06 0.06 -0.06 -1.95 -3.92 5.72 0.23
C8 -2.28 0.08 1.37 0.02 0.15 0.08 1.14 -4.03 0.93 0.25
C9 -3.03 1.17 0.81 -0.05 0.05 0.06 18.15 -6.96 -7.51 0.85
O10 -3.94 1.53 1.19 0.06 -0.03 -0.04 -20.12 8.11 8.14 0.89
H11 2.96 -1.74 0.34 0.01 -0.05 -0.07 1.18 -0.02 4.65 0.16
H12 3.37 -2.05 -1.24 0.00 0.01 0.05 1.55 -0.99 -1.57 0.04
H13 1.60 -2.13 -0.79 -0.07 0.03 -0.03 2.57 0.43 0.63 0.09
H14 1.31 0.43 1.12 -0.11 0.01 0.01 0.49 0.01 -2.11 0.04
H15 0.17 1.99 -1.41 -0.01 0.12 -0.09 -0.60 -0.80 1.71 0.12
H16 -0.27 1.96 0.43 0.01 -0.16 -0.01 -1.30 2.26 2.74 0.20
H17 -0.39 -0.60 -1.24 -0.02 -0.12 -0.01 -0.37 -0.83 -1.17 -0.06
H18 -0.83 -1.53 1.30 -0.05 -0.04 0.04 -1.20 2.08 -1.14 0.03
H19 -2.81 -0.60 2.13 0.00 -0.03 0.03 0.88 1.52 -0.81 0.03
H20 -2.55 1.52 -0.08 -0.01 -0.07 0.06 0.66 0.90 -1.54 0.08

Sum of the work: 4.62 eV. Energy above the relaxed shape: 4.62 eV